Conformers (calculated, isolated molecules, atoms numbered as in the SMILES, hydrogens last, from a machine-learned potential, ±0.1 kcal/mol)

**O[C@@H](CCl)C[C@@H]1CO1**

{"conformer": "1", "shape": "H9-O1-C2-C3 -85°; O1-C2-C3-Cl4 -177°; O1-C2-C5-C6 -71°; C2-C5-C6-C7 126°; hydrogen bond O1-H···O8 2.01 Å", "delta_e_kcal_per_mol": 0.00}
{"conformer": "2", "shape": "H9-O1-C2-C3 52°; O1-C2-C3-Cl4 -61°; O1-C2-C5-C6 172°; C2-C5-C6-C7 148°", "delta_e_kcal_per_mol": 0.14}
{"conformer": "3", "shape": "H9-O1-C2-C3 58°; O1-C2-C3-Cl4 -61°; O1-C2-C5-C6 64°; C2-C5-C6-C7 145°", "delta_e_kcal_per_mol": 0.34}
{"conformer": "4", "shape": "H9-O1-C2-C3 -52°; O1-C2-C3-Cl4 59°; O1-C2-C5-C6 167°; C2-C5-C6-C7 146°", "delta_e_kcal_per_mol": 0.87}
{"conformer": "5", "shape": "H9-O1-C2-C3 55°; O1-C2-C3-Cl4 -60°; O1-C2-C5-C6 63°; C2-C5-C6-C7 -95°", "delta_e_kcal_per_mol": 1.05}

**O[C@@H](CCl)C[C@H]1CO1**

{"conformer": "1", "shape": "H9-O1-C2-C3 -158°; O1-C2-C3-Cl4 -171°; O1-C2-C5-C6 69°; C2-C5-C6-C7 -132°; hydrogen bond O1-H···O8 2.00 Å", "delta_e_kcal_per_mol": 0.00}
{"conformer": "2", "shape": "H9-O1-C2-C3 52°; O1-C2-C3-Cl4 -62°; O1-C2-C5-C6 -63°; C2-C5-C6-C7 -150°", "delta_e_kcal_per_mol": 0.00}
{"conformer": "3", "shape": "H9-O1-C2-C3 55°; O1-C2-C3-Cl4 -61°; O1-C2-C5-C6 60°; C2-C5-C6-C7 91°", "delta_e_kcal_per_mol": 1.07}
{"conformer": "4", "shape": "H9-O1-C2-C3 -161°; O1-C2-C3-Cl4 71°; O1-C2-C5-C6 69°; C2-C5-C6-C7 -131°; hydrogen bond O1-H···O8 2.01 Å", "delta_e_kcal_per_mol": 1.32}
{"conformer": "5", "shape": "H9-O1-C2-C3 -56°; O1-C2-C3-Cl4 63°; O1-C2-C5-C6 74°; C2-C5-C6-C7 -20°", "delta_e_kcal_per_mol": 1.52}

**O[C@@H](CCl)CCc1ccccc1**

{"conformer": "1", "shape": "H13-O1-C2-C3 55°; O1-C2-C3-Cl4 -60°; O1-C2-C5-C6 60°; C2-C5-C6-C7 64°; C5-C6-C7-C8 76°", "delta_e_kcal_per_mol": 0.00}
{"conformer": "2", "shape": "H13-O1-C2-C3 55°; O1-C2-C3-Cl4 -61°; O1-C2-C5-C6 60°; C2-C5-C6-C7 178°; C5-C6-C7-C8 86°", "delta_e_kcal_per_mol": 0.67}
{"conformer": "3", "shape": "H13-O1-C2-C3 56°; O1-C2-C3-Cl4 -60°; O1-C2-C5-C6 177°; C2-C5-C6-C7 -56°; C5-C6-C7-C8 116°", "delta_e_kcal_per_mol": 1.41}
{"conformer": "4", "shape": "H13-O1-C2-C3 51°; O1-C2-C3-Cl4 -60°; O1-C2-C5-C6 159°; C2-C5-C6-C7 68°; C5-C6-C7-C8 63°", "delta_e_kcal_per_mol": 1.47}
{"conformer": "5", "shape": "H13-O1-C2-C3 -55°; O1-C2-C3-Cl4 61°; O1-C2-C5-C6 61°; C2-C5-C6-C7 -179°; C5-C6-C7-C8 87°", "delta_e_kcal_per_mol": 1.62}